Calculated tautomeric equilibria (gas phase, 298.15 K, ±1.9 kJ/mol)

{"tautomer_a": "CC(C)CC(=NO)C(N)=O", "tautomer_b": "CC(C)CC(N=O)C(N)=O", "delta_h_a_to_b_kj_per_mol": 88, "delta_g_a_to_b_kj_per_mol": 87}
{"tautomer_a": "CC(C)CC(=NO)C(N)=O", "tautomer_b": "CC(C)CC(=NO)C(=N)O", "delta_h_a_to_b_kj_per_mol": 48, "delta_g_a_to_b_kj_per_mol": 51}
{"tautomer_a": "CC(C)CC(=NO)C(N)=O", "tautomer_b": "CC(C)CC(N=O)C(=N)O", "delta_h_a_to_b_kj_per_mol": 136, "delta_g_a_to_b_kj_per_mol": 135}
{"tautomer_a": "COc1ccc(CCCC(=O)O)cc1", "tautomer_b": "COc1ccc(CCC=C(O)O)cc1", "delta_h_a_to_b_kj_per_mol": 100, "delta_g_a_to_b_kj_per_mol": 101}